Tautomers (calculated, gas phase, 298.15 K, machine-learned potential, ±3 kJ/mol):

| tautomer A | tautomer B | ΔH (A to B) (kJ/mol) | ΔG (A to B) (kJ/mol) |
| --- | --- | --- | --- |
| O=C(N=c1ccnc[nH]1)c1ccc2nscc2c1 | O=C(Nc1ccncn1)c1ccc2nscc2c1 | -23 | -25 |
| O=C(N=c1cc[nH]cn1)c1ccc2nscc2c1 | O=C(Nc1ccncn1)c1ccc2nscc2c1 | -82 | -81 |
| OC(=Nc1ccncn1)c1ccc2nscc2c1 | O=C(Nc1ccncn1)c1ccc2nscc2c1 | -20 | -22 |